# Geometry of COc1ccc(-c2ccc(CC(=O)O)cc2)cc1, C15H14O3, computed (gas phase, Å, at the energy minimum)

Rotational constants (GHz): 1.532, 0.142, 0.136

32
COc1ccc(-c2ccc(CC(=O)O)cc2)cc1
H -1.838 4.937 0.079
O -0.659 4.958 -2.908
H -2.640 4.322 -1.383
H 0.934 5.943 -1.621
H 0.013 1.138 2.097
C 1.188 -3.087 -0.147
C -0.229 -1.603 1.726
H 1.003 -1.374 -1.410
C 0.904 -3.633 1.101
H -0.930 -0.122 -1.882
C -0.673 4.997 -1.706
H 1.418 -5.835 -0.337
H 1.747 -3.641 -0.885
C 2.000 -5.658 0.569
C -0.369 1.351 1.107
H -0.747 3.414 1.553
C 0.046 -1.032 0.476
O 1.274 -4.879 1.499
H -1.657 2.165 -2.432
H -0.031 -3.327 2.997
H 2.200 -6.603 1.061
H 2.944 -5.178 0.305
H -0.799 -1.041 2.454
C -0.873 0.653 -1.130
C -1.296 1.938 -1.438
O 0.288 5.610 -0.985
C 0.191 -2.883 2.037
C -1.264 2.945 -0.473
C -1.706 4.346 -0.825
C -0.403 0.337 0.149
C 0.756 -1.796 -0.445
C -0.793 2.639 0.799